**Computed conformers (isolated molecules, atoms numbered as in the SMILES, hydrogens last, from a machine-learned potential, ±0.1 kcal/mol)**

**[SiH3][SiH2]OCOc1ccccc1**

conformer: shape, relative energy (kcal/mol)
1: Si1-Si2-O3-C4 76°; Si2-O3-C4-O5 -51°; O3-C4-O5-C6 -73°; C4-O5-C6-C7 9°, 0.00
2: Si1-Si2-O3-C4 166°; Si2-O3-C4-O5 47°; O3-C4-O5-C6 74°; C4-O5-C6-C7 170°, 0.89
3: Si1-Si2-O3-C4 49°; Si2-O3-C4-O5 45°; O3-C4-O5-C6 74°; C4-O5-C6-C7 170°, 1.03
4: Si1-Si2-O3-C4 -48°; Si2-O3-C4-O5 -44°; O3-C4-O5-C6 -77°; C4-O5-C6-C7 16°, 1.07
5: Si1-Si2-O3-C4 -72°; Si2-O3-C4-O5 54°; O3-C4-O5-C6 -173°; C4-O5-C6-C7 173°, 2.42

**c1cc(CO[SiH2]c2ccncc2)ccn1**

1: C2-C3-C4-O5 -49°; C3-C4-O5-Si6 -87°; C4-O5-Si6-C7 48°; O5-Si6-C7-C8 65°, 0.00
2: C2-C3-C4-O5 -56°; C3-C4-O5-Si6 -60°; C4-O5-Si6-C7 80°; O5-Si6-C7-C8 -103°, 0.08
3: C2-C3-C4-O5 -6°; C3-C4-O5-Si6 -174°; C4-O5-Si6-C7 60°; O5-Si6-C7-C8 40°, 0.69
4: C2-C3-C4-O5 -35°; C3-C4-O5-Si6 -72°; C4-O5-Si6-C7 -50°; O5-Si6-C7-C8 123°, 0.84
5: C2-C3-C4-O5 153°; C3-C4-O5-Si6 -91°; C4-O5-Si6-C7 64°; O5-Si6-C7-C8 -109°, 0.88